Computed forces (±0.2 kcal/mol/Å), one bond to hydrogen stretched or pressed. Atoms in the order of the SMILES, hydrogens last

molecule	bond	relaxed length (Å)	length (Å)	force on H, away from its neighbour (kcal/mol/Å)	energy above the relaxed shape (kcal/mol)
C=C[C@H](OC/C=C/[SiH3])SC	C10–H23	1.086	1.304	-91.7	12.2